Conformers (computed, gas phase, atoms numbered as in the SMILES, hydrogens last, ±0.4 kJ/mol):

O=C(CC[C@@H](Br)[C@@H]1CCCC[C@@H]1CB(O)O)Nc1ccccc1

conformer: shape | relative energy (kJ/mol)
- 1: O1-C2-C3-C4 68°; C2-C3-C4-C5 57°; C3-C4-C5-Br6 67°; C4-C5-C7-C8 -129°; C11-C12-C13-B14 172°; C5 on C7 axial; C13 on C12 equatorial; hydrogen bond O16-H···O1 1.93 Å | 0.00
- 2: O1-C2-C3-C4 -176°; C2-C3-C4-C5 173°; C3-C4-C5-Br6 61°; C4-C5-C7-C8 173°; C11-C12-C13-B14 68°; C5 on C7 equatorial; C13 on C12 axial | 22.96
- 3: O1-C2-C3-C4 82°; C2-C3-C4-C5 -62°; C3-C4-C5-Br6 154°; C4-C5-C7-C8 64°; C11-C12-C13-B14 136°; C5 on C7 equatorial; C13 on C12 axial | 24.48
- 4: O1-C2-C3-C4 43°; C2-C3-C4-C5 98°; C3-C4-C5-Br6 -60°; C4-C5-C7-C8 179°; C11-C12-C13-B14 151°; C5 on C7 equatorial; C13 on C12 axial | 26.80
- 5: O1-C2-C3-C4 35°; C2-C3-C4-C5 -171°; C3-C4-C5-Br6 164°; C4-C5-C7-C8 -81°; C11-C12-C13-B14 61°; C5 on C7 equatorial; C13 on C12 axial | 32.00

O=C(CC[C@@H](Br)[C@@H]1CCCC[C@H]1CB(O)O)Nc1ccccc1

- 1: O1-C2-C3-C4 26°; C2-C3-C4-C5 66°; C3-C4-C5-Br6 67°; C4-C5-C7-C8 77°; C11-C12-C13-B14 -163°; C5 on C7 axial; C13 on C12 axial | 0.00
- 2: O1-C2-C3-C4 73°; C2-C3-C4-C5 57°; C3-C4-C5-Br6 59°; C4-C5-C7-C8 173°; C11-C12-C13-B14 -67°; C5 on C7 axial; C13 on C12 axial | 4.22
- 3: O1-C2-C3-C4 53°; C2-C3-C4-C5 -168°; C3-C4-C5-Br6 179°; C4-C5-C7-C8 -53°; C11-C12-C13-B14 -60°; C5 on C7 equatorial; C13 on C12 equatorial | 8.21
- 4: O1-C2-C3-C4 94°; C2-C3-C4-C5 -174°; C3-C4-C5-Br6 178°; C4-C5-C7-C8 -53°; C11-C12-C13-B14 63°; C5 on C7 equatorial; C13 on C12 equatorial | 9.19
- 5: O1-C2-C3-C4 -20°; C2-C3-C4-C5 176°; C3-C4-C5-Br6 66°; C4-C5-C7-C8 -54°; C11-C12-C13-B14 -60° | 13.25

O=C(CC[C@@H](Br)[C@H]1CCCC[C@@H]1CB(O)O)Nc1ccccc1

- 1: O1-C2-C3-C4 73°; C2-C3-C4-C5 56°; C3-C4-C5-Br6 60°; C4-C5-C7-C8 153°; C11-C12-C13-B14 139°; C5 on C7 equatorial; C13 on C12 equatorial | 0.00
- 2: O1-C2-C3-C4 -50°; C2-C3-C4-C5 170°; C3-C4-C5-Br6 61°; C4-C5-C7-C8 22°; C11-C12-C13-B14 61°; C5 on C7 equatorial; C13 on C12 equatorial | 11.66
- 3: O1-C2-C3-C4 -2°; C2-C3-C4-C5 -176°; C3-C4-C5-Br6 -65°; C4-C5-C7-C8 37°; C11-C12-C13-B14 154°; C5 on C7 equatorial; C13 on C12 equatorial | 12.78
- 4: O1-C2-C3-C4 -60°; C2-C3-C4-C5 172°; C3-C4-C5-Br6 61°; C4-C5-C7-C8 26°; C11-C12-C13-B14 -67°; C5 on C7 equatorial; C13 on C12 equatorial | 12.80
- 5: O1-C2-C3-C4 91°; C2-C3-C4-C5 -175°; C3-C4-C5-Br6 174°; C4-C5-C7-C8 -42°; C11-C12-C13-B14 172° | 32.11

O=C(CC[C@@H](O)CCO)Nc1nnns1

- 1: O1-C2-C3-C4 -111°; C2-C3-C4-C5 50°; C3-C4-C5-O6 -71°; C4-C5-O6-H21 163°; C4-C5-C7-C8 178°; hydrogen bond O6-H···O9 1.92 Å | 0.00
- 2: O1-C2-C3-C4 96°; C2-C3-C4-C5 56°; C3-C4-C5-O6 45°; C4-C5-O6-H21 68°; C4-C5-C7-C8 171°; hydrogen bond N10-H···O6 2.07 Å | 0.15
- 3: O1-C2-C3-C4 -32°; C2-C3-C4-C5 -75°; C3-C4-C5-O6 51°; C4-C5-O6-H21 54°; C4-C5-C7-C8 -170° | 2.71
- 4: O1-C2-C3-C4 -86°; C2-C3-C4-C5 73°; C3-C4-C5-O6 61°; C4-C5-O6-H21 167°; C4-C5-C7-C8 170°; hydrogen bond O6-H···O9 1.96 Å | 2.86

O=C(CC[C@@H](O)F)c1cnc(OC(=O)c2nnsn2)c(O)n1

- 1: O1-C2-C3-C4 -10°; C2-C3-C4-C5 72°; C3-C4-C5-O6 -82°; C4-C5-O6-H28 33°; O1-C2-C8-C9 1°; hydrogen bond O6-H···O1 1.83 Å | 0.00
- 2: O1-C2-C3-C4 0°; C2-C3-C4-C5 68°; C3-C4-C5-O6 57°; C4-C5-O6-H28 -174°; O1-C2-C8-C9 2° | 5.02
- 3: O1-C2-C3-C4 50°; C2-C3-C4-C5 79°; C3-C4-C5-O6 -51°; C4-C5-O6-H28 -176°; O1-C2-C8-C9 -3° | 8.76
- 4: O1-C2-C3-C4 -116°; C2-C3-C4-C5 56°; C3-C4-C5-O6 174°; C4-C5-O6-H28 -177°; O1-C2-C8-C9 12° | 12.71
- 5: O1-C2-C3-C4 3°; C2-C3-C4-C5 -84°; C3-C4-C5-O6 53°; C4-C5-O6-H28 35°; O1-C2-C8-C9 174°; hydrogen bond O6-H···O1 2.05 Å | 15.69

O=C(CC[C@@H](Oc1cncs1)c1nnc(F)[nH]1)c1ccccc1

- 1: O1-C2-C3-C4 14°; C2-C3-C4-C5 84°; C3-C4-C5-O6 -175°; C4-C5-O6-C7 -166°; C5-O6-C7-C8 -3° | 0.00
- 2: O1-C2-C3-C4 -60°; C2-C3-C4-C5 -75°; C3-C4-C5-O6 60°; C4-C5-O6-C7 -161°; C5-O6-C7-C8 -6° | 5.91
- 3: O1-C2-C3-C4 15°; C2-C3-C4-C5 83°; C3-C4-C5-O6 -172°; C4-C5-O6-C7 -66°; C5-O6-C7-C8 122° | 6.50
- 4: O1-C2-C3-C4 -2°; C2-C3-C4-C5 -70°; C3-C4-C5-O6 177°; C4-C5-O6-C7 -160°; C5-O6-C7-C8 163° | 8.80
- 5: O1-C2-C3-C4 2°; C2-C3-C4-C5 -176°; C3-C4-C5-O6 64°; C4-C5-O6-C7 -166°; C5-O6-C7-C8 -5° | 8.84